Conformers of C[C@@]1(CCO)CNCS[C@H]1OCc1ncc(/N=N\c2nnco2)[nH]1, calculated (gas phase, atoms numbered as in the SMILES, hydrogens last, ±0.4 kJ/mol)

conformer: shape | energy above the lowest (kJ/mol)
1: C1-C2-C3-C4 -175°; C2-C3-C4-O5 72°; C3-C4-O5-H32 41°; S9-C10-O11-C12 -43°; C10-O11-C12-C13 -62°; C1 on C2 axial; C3 on C2 equatorial; O11 on C10 equatorial; hydrogen bond N24-H···O5 1.94 Å | 0.00
2: C1-C2-C3-C4 57°; C2-C3-C4-O5 -180°; C3-C4-O5-H32 -57°; S9-C10-O11-C12 -65°; C10-O11-C12-C13 87°; C1 on C2 equatorial; C3 on C2 axial; O11 on C10 axial; hydrogen bond N24-H···N20 1.79 Å | 7.68
3: C1-C2-C3-C4 57°; C2-C3-C4-O5 67°; C3-C4-O5-H32 -75°; S9-C10-O11-C12 -77°; C10-O11-C12-C13 -79°; hydrogen bond N7-H···O11 2.28 Å; hydrogen bond N24-H···N20 1.79 Å | 24.52
4: C1-C2-C3-C4 -57°; C2-C3-C4-O5 167°; C3-C4-O5-H32 175°; S9-C10-O11-C12 -76°; C10-O11-C12-C13 177°; C1 on C2 axial; C3 on C2 equatorial; O11 on C10 equatorial | 31.10
5: C1-C2-C3-C4 -49°; C2-C3-C4-O5 -177°; C3-C4-O5-H32 150°; S9-C10-O11-C12 -63°; C10-O11-C12-C13 -48°; hydrogen bond O5-H···N21 2.13 Å | 33.05